# Torsional profiles (computed, gas phase, the rest relaxed at each angle, atoms numbered as in the SMILES, hydrogens last, machine-learned potential, ±0.4 kJ/mol)

## C1=C[C@@H](c2ccco2)CC1

C2-C3-C4-C5 angle (degrees): torsional energy (kJ/mol)
- 0: 1
- 30: 1
- 60: 7
- 90: 5
- 120: 4
- 150: 8
- 180: 11
- 210: 6
- 240: 2
- 270: 5
- 300: 11
- 330: 6

## C[SiH2]CS

C1-Si2-C3-S4 angle (degrees): torsional energy (kJ/mol)
- 0: 12
- 30: 6
- 60: 0
- 90: 4
- 120: 11
- 150: 6
- 180: 2
- 210: 6
- 240: 11
- 270: 4
- 300: 0
- 330: 6

## C1O[C@@H]1N1CC1

O2-C3-N4-C5 angle (degrees): torsional energy (kJ/mol)
- 0: 3
- 30: 15
- 60: 17
- 90: 11
- 120: 13
- 150: 21
- 180: 21
- 210: 17
- 240: 17
- 270: 25
- 300: 18
- 330: 1

## C/C=C/C=O

C2-C3-C4-O5 angle (degrees): torsional energy (kJ/mol)
- 0: 9
- 30: 12
- 60: 24
- 90: 36
- 120: 24
- 150: 6
- 180: 0
- 210: 6
- 240: 24
- 270: 36
- 300: 24
- 330: 12

## CN(C)[C@@H]1CNC1=O

C1-N2-C4-C5 angle (degrees): torsional energy (kJ/mol)
- 0: 28
- 30: 11
- 60: 5
- 90: 20
- 120: 33
- 150: 18
- 180: 2
- 210: 7
- 240: 17
- 270: 5
- 300: 3
- 330: 23

## C=C(C)c1ccccc1

C1-C2-C4-C5 angle (degrees): torsional energy (kJ/mol)
- 0: 1
- 30: 0
- 60: 4
- 90: 8
- 120: 4
- 150: 0
- 180: 1
- 210: 0
- 240: 4
- 270: 8
- 300: 4
- 330: 0